# Calculated tautomeric equilibria (gas phase, 298.15 K, ±3 kJ/mol)

tautomer A: tautomer B; ΔH (A to B) (kJ/mol); ΔG (A to B) (kJ/mol); B at equilibrium (%)
- Cc1ccc2c(O)c[nH]c2c1: Cc1ccc2c(c1)NCC2=O; -16.9; -12.3; >99
- Cc1ccc2c(O)c[nH]c2c1: C=c1ccc2c(c1)NCC=2O; 113.3; 120.9; <1
- Cc1ccc2c(O)c[nH]c2c1: Cc1ccc2c(c1)=NCC=2O; 82.7; 89.0; <1
- Cc1ccc2c(S)c[nH]c2c1: C=c1ccc2c(c1)NCC=2S; 131.3; 133.6; <1
- Cc1ccc2c(S)c[nH]c2c1: Cc1ccc2c(c1)=NCC=2S; 98.9; 99.1; <1
- Cc1ccc2c(S)c[nH]c2c1: Cc1ccc2c(c1)NCC2=S; 33.5; 35.1; <1
- Cc1ccc2c([N+](=O)[O-])c[nH]c2c1: Cc1ccc2c(c1)N=CC2=[N+]([O-])O; 67.9; 66.8; <1
- Cc1ccc2c([N+](=O)[O-])c[nH]c2c1: Cc1ccc2c(c1)N=CC2[N+](=O)[O-]; 63.2; 61.5; <1
- FC(F)(F)c1c[nH]c2cc(S)ccc12: FC(F)(F)C1=CN=C2CC(=S)C=CC12; 170.5; 173.0; <1
- FC(F)(F)c1c[nH]c2cc(S)ccc12: FC(F)(F)C1=CN=C2C=C(S)CC=C12; 127.7; 128.0; <1
- FC(F)(F)c1c[nH]c2cc(S)ccc12: FC(F)(F)c1c[nH]c2c1C=CC(=S)C2; 81.6; 83.2; <1
- FC(F)(F)c1c[nH]c2cc(S)ccc12: FC(F)(F)C1=CN=C2CC(=S)CC=C12; 162.7; 164.2; <1
- Fc1ccc2c(S)c[nH]c2c1: Fc1ccc2c(c1)NCC2=S; 33.4; 35.0; <1
- Fc1ccc2c(S)c[nH]c2c1: Fc1ccc2c(c1)=NCC=2S; 100.3; 98.6; <1
- N#Cc1c[nH]c2cc(C(N)=O)ccc12: N#CC1C=Nc2cc(C(N)=O)ccc21; 74.6; 74.1; <1
- N#Cc1c[nH]c2cc(C(N)=O)ccc12: N#CC1C=Nc2cc(C(=N)O)ccc21; 123.1; 123.7; <1
- N#Cc1c[nH]c2cc(C(N)=O)ccc12: N#CC1=c2ccc(=C(N)O)cc2N=C1; 139.1; 138.3; <1
- N#Cc1c[nH]c2cc(C(N)=O)ccc12: N#CC1=C2C=CC(C(N)=O)C=C2N=C1; 144.3; 142.5; <1
- N#Cc1ccc2c(C(=O)O)c[nH]c2c1: N#Cc1ccc2c(c1)N=CC2=C(O)O; 121.3; 120.8; <1
- N#Cc1ccc2c(C(=O)O)c[nH]c2c1: N#Cc1ccc2c(c1)N=CC2C(=O)O; 75.3; 74.6; <1
- N#Cc1ccc2c(C=O)c[nH]c2c1: N#Cc1ccc2c(c1)N=CC2C=O; 76.0; 73.6; <1
- N#Cc1ccc2c(C=O)c[nH]c2c1: N#Cc1ccc2c(c1)N=CC2=CO; 68.3; 67.7; <1
- N#Cc1ccc2c(S)c[nH]c2c1: N#Cc1ccc2c(c1)=NCC=2S; 112.3; 110.5; <1
- N#Cc1ccc2c(S)c[nH]c2c1: N#Cc1ccc2c(c1)NCC2=S; 45.0; 46.2; <1
- N#Cc1ccc2c([N+](=O)[O-])c[nH]c2c1: N#Cc1ccc2c(c1)N=CC2=[N+]([O-])O; 69.2; 68.4; <1
- N#Cc1ccc2c([N+](=O)[O-])c[nH]c2c1: N#Cc1ccc2c(c1)N=CC2[N+](=O)[O-]; 69.0; 67.6; <1
- NC(=O)c1c[nH]c2cc(-c3ccccc3)ccc12: NC(O)=C1C=Nc2cc(-c3ccccc3)ccc21; 93.0; 92.3; <1
- NC(=O)c1c[nH]c2cc(-c3ccccc3)ccc12: N=C(O)C1C=Nc2cc(-c3ccccc3)ccc21; 102.4; 102.9; <1
- NC(=O)c1c[nH]c2cc(-c3ccccc3)ccc12: NC(=O)C1C=Nc2cc(-c3ccccc3)ccc21; 51.9; 50.6; <1
- NC(=O)c1c[nH]c2cc(-c3ccccc3)ccc12: N=C(O)c1c[nH]c2cc(-c3ccccc3)ccc12; 46.6; 46.9; <1
- NC(=O)c1c[nH]c2cc(C(=O)O)ccc12: NC(=O)C1=C2C=CC(C(=O)O)C=C2N=C1; 155.5; 152.8; <1
- NC(=O)c1c[nH]c2cc(C(=O)O)ccc12: N=C(O)c1c[nH]c2cc(C(=O)O)ccc12; 47.6; 48.1; <1
- NC(=O)c1c[nH]c2cc(C(=O)O)ccc12: NC(=O)C1C=Nc2cc(C(=O)O)ccc21; 57.5; 56.1; <1
- NC(=O)c1c[nH]c2cc(C(=O)O)ccc12: N=C(O)C1=C2C=CC(C(=O)O)C=C2N=C1; 201.1; 200.5; <1